Bond strengths of CN(C)C(=O)C1(Oc2c[nH]nc2NO)CN1 (computed, gas phase, 298.15 K, ±3 kJ/mol)

bond	radicals formed	bond dissociation enthalpy (kJ/mol)
N-O	CN(C)C(=O)C1(Oc2c[nH]nc2[NH])CN1 + [OH]	205.8
C-O	CN(C)C(=O)[C]1CN1 + [O]c1c[nH]nc1NO	272.7
O-H	CN(C)C(=O)C1(Oc2c[nH]nc2N[O])CN1 + [H]	309.8
N-H	CN(C)C(=O)C1(Oc2c[nH]nc2[N]O)CN1 + [H]	315.5
N-H	CN(C)C(=O)C1(OC2=C[N]N=C2NO)CN1 + [H]	370.3
C-N	[CH3] + C[N]C(=O)C1(Oc2c[nH]nc2NO)CN1	371.1
C-N	CN(C)C(=O)C1(Oc2[c]n[nH]c2)CN1 + [NH]O	376.2
C-C	CN(C)[C]=O + ONc1n[nH]cc1O[C]1CN1	385.5
C-O	CN(C)C(=O)C1([O])CN1 + ONc1[c]c[nH]n1	397.9
C-N	C[N]C + O=[C]C1(Oc2c[nH]nc2NO)CN1	397.9
C-H	[CH2]N(C)C(=O)C1(Oc2c[nH]nc2NO)CN1 + [H]	398.9
N-H	CN(C)C(=O)C1(Oc2c[nH]nc2NO)C[N]1 + [H]	401.6
C-H	CN(C)C(=O)C1(Oc2c[nH]nc2NO)[CH]N1 + [H]	434.7
C-H	CN(C)C(=O)C1(Oc2[c][nH]nc2NO)CN1 + [H]	503.8